Conformers, calculated (gas phase, atoms numbered as in the SMILES, hydrogens last, ±0.4 kJ/mol)

**CSC[C@@H]1C[C@@H]1S**

conformer: shape, ΔE (kJ/mol)
1: C1-S2-C3-C4 179°; S2-C3-C4-C5 154°; C5-C6-S7-H17 -135°, 0.00
2: C1-S2-C3-C4 69°; S2-C3-C4-C5 149°; C5-C6-S7-H17 -138°, 0.61
3: C1-S2-C3-C4 -67°; S2-C3-C4-C5 175°; C5-C6-S7-H17 -152°, 3.40
4: C1-S2-C3-C4 66°; S2-C3-C4-C5 -94°; C5-C6-S7-H17 -146°, 4.10
5: C1-S2-C3-C4 -178°; S2-C3-C4-C5 -82°; C5-C6-S7-H17 -146°, 5.05

17
CSC[C@@H]1C[C@@H]1S conformer 1, 0.00 kJ/mol
C -0.22 1.53 -2.57
S 0.87 0.94 -1.27
C -0.20 -0.34 -0.57
C 0.51 -1.01 0.56
C -0.25 -1.65 1.68
C 0.54 -0.40 1.94
S -0.38 1.08 2.31
H 0.31 2.32 -3.11
H -1.13 1.94 -2.15
H -0.46 0.73 -3.27
H -1.12 0.13 -0.22
H -0.45 -1.06 -1.35
H 1.44 -1.49 0.28
H -1.33 -1.55 1.66
H 0.12 -2.58 2.09
H 1.46 -0.51 2.49
H 0.31 1.91 1.51

17
CSC[C@@H]1C[C@@H]1S conformer 2, 0.61 kJ/mol
C 1.08 0.54 2.40
S -0.06 -0.75 1.87
C -0.93 0.13 0.55
C -0.07 0.42 -0.65
C -0.69 0.47 -2.02
C 0.24 -0.66 -1.65
S -0.47 -2.29 -1.52
H 1.62 0.15 3.26
H 0.53 1.43 2.71
H 1.79 0.80 1.62
H -1.76 -0.52 0.28
H -1.34 1.06 0.96
H 0.74 1.10 -0.48
H -1.74 0.23 -2.09
H -0.34 1.20 -2.73
H 1.22 -0.64 -2.09
H 0.19 -2.67 -0.42

17
CSC[C@@H]1C[C@@H]1S conformer 3, 3.40 kJ/mol
C -2.22 0.88 -0.22
S -1.32 0.81 -1.78
C 0.03 -0.31 -1.34
C 0.99 0.27 -0.33
C 2.11 -0.58 0.21
C 1.00 -0.12 1.13
S -0.03 -1.42 1.79
H -3.07 1.54 -0.38
H -1.60 1.29 0.57
H -2.59 -0.11 0.06
H -0.37 -1.25 -0.98
H 0.54 -0.49 -2.28
H 1.24 1.31 -0.51
H 2.10 -1.62 -0.06
H 3.08 -0.14 0.34
H 1.25 0.66 1.83
H -1.15 -0.70 1.94

17
CSC[C@@H]1C[C@@H]1S conformer 4, 4.10 kJ/mol
C -2.30 0.01 1.16
S -2.21 0.80 -0.45
C -0.42 0.95 -0.64
C 0.28 -0.38 -0.76
C 0.86 -1.05 0.45
C 1.78 -0.49 -0.60
S 2.79 0.89 -0.13
H -1.81 0.62 1.92
H -1.85 -0.98 1.15
H -3.35 -0.08 1.41
H -0.02 1.53 0.19
H -0.29 1.53 -1.55
H -0.13 -1.03 -1.52
H 0.79 -2.13 0.54
H 0.80 -0.51 1.38
H 2.28 -1.21 -1.24
H 2.79 1.53 -1.31

**CSC[C@@H]1C[C@H]1S**

1: C1-S2-C3-C4 -63°; S2-C3-C4-C5 163°; C5-C6-S7-H17 -76°, 0.00
2: C1-S2-C3-C4 -66°; S2-C3-C4-C5 162°; C5-C6-S7-H17 140°, 0.62
3: C1-S2-C3-C4 176°; S2-C3-C4-C5 151°; C5-C6-S7-H17 144°, 2.27
4: C1-S2-C3-C4 66°; S2-C3-C4-C5 -93°; C5-C6-S7-H17 -74°, 2.45
5: C1-S2-C3-C4 -68°; S2-C3-C4-C5 -80°; C5-C6-S7-H17 -72°, 3.11

17
CSC[C@@H]1C[C@H]1S conformer 1, 0.00 kJ/mol
C 1.64 1.69 -0.61
S 1.21 0.69 -2.05
C -0.36 -0.02 -1.50
C -0.25 -0.91 -0.30
C -1.48 -1.26 0.49
C -0.45 -0.33 1.08
S 0.65 -0.88 2.36
H 0.85 2.42 -0.40
H 2.55 2.22 -0.86
H 1.82 1.07 0.27
H -1.08 0.78 -1.31
H -0.72 -0.59 -2.36
H 0.51 -1.68 -0.37
H -2.41 -0.82 0.18
H -1.54 -2.25 0.91
H -0.71 0.72 1.11
H -0.23 -0.86 3.36

17
CSC[C@@H]1C[C@H]1S conformer 2, 0.62 kJ/mol
C -0.26 0.83 2.18
S 1.35 0.05 1.93
C 1.48 0.14 0.13
C 0.48 -0.69 -0.61
C 0.20 -0.40 -2.06
C -0.83 -0.08 -1.01
S -2.32 -1.06 -1.03
H -0.27 1.84 1.75
H -0.41 0.90 3.25
H -1.06 0.24 1.75
H 2.50 -0.19 -0.08
H 1.41 1.19 -0.18
H 0.44 -1.73 -0.31
H 0.71 0.43 -2.52
H 0.01 -1.24 -2.71
H -0.97 0.96 -0.78
H -2.46 -1.18 0.30

17
CSC[C@@H]1C[C@H]1S conformer 3, 2.27 kJ/mol
C -1.91 -0.52 2.44
S -1.68 -0.09 0.70
C 0.07 -0.54 0.53
C 0.49 -0.36 -0.90
C 1.92 -0.01 -1.21
C 0.83 1.03 -1.36
S 0.46 1.55 -3.02
H -1.71 -1.58 2.60
H -2.94 -0.31 2.69
H -1.26 0.08 3.07
H 0.20 -1.58 0.84
H 0.67 0.09 1.19
H -0.02 -0.98 -1.62
H 2.60 0.12 -0.38
H 2.34 -0.42 -2.11
H 0.80 1.81 -0.62
H -0.86 1.71 -2.85

17
CSC[C@@H]1C[C@H]1S conformer 4, 2.45 kJ/mol
C 0.65 -0.84 -2.41
S 2.02 -0.09 -1.51
C 1.12 0.83 -0.25
C 0.36 -0.03 0.73
C -1.09 -0.35 0.48
C -0.71 0.62 1.57
S -0.79 0.13 3.28
H 0.10 -1.53 -1.78
H 1.09 -1.37 -3.25
H -0.02 -0.07 -2.79
H 0.45 1.54 -0.73
H 1.89 1.41 0.27
H 0.94 -0.79 1.22
H -1.55 0.06 -0.40
H -1.44 -1.32 0.79
H -0.90 1.66 1.38
H -2.12 0.15 3.40

**CSC[C@@H]1C[C@@H]2CCN[C@@H]12**

1: C1-S2-C3-C4 55°; S2-C3-C4-C5 155°, 0.00
2: C1-S2-C3-C4 -76°; S2-C3-C4-C5 175°, 2.30
3: C1-S2-C3-C4 -68°; S2-C3-C4-C5 -65°, 3.91
4: C1-S2-C3-C4 180°; S2-C3-C4-C5 168°, 4.05
5: C1-S2-C3-C4 179°; S2-C3-C4-C5 -67°, 5.44

**CSC[C@@H]1C[C@@H]2CCN[C@H]12**

1: C1-S2-C3-C4 65°; S2-C3-C4-C5 169°, 0.00
2: C1-S2-C3-C4 177°; S2-C3-C4-C5 172°, 0.06
3: C1-S2-C3-C4 69°; S2-C3-C4-C5 167°, 4.21
4: C1-S2-C3-C4 -176°; S2-C3-C4-C5 170°, 5.33
5: C1-S2-C3-C4 -73°; S2-C3-C4-C5 -168°, 5.79

**CSC[C@@H]1C[C@H]2CCN[C@@H]21**

1: C1-S2-C3-C4 -69°; S2-C3-C4-C5 -70°, 0.00
2: C1-S2-C3-C4 -62°; S2-C3-C4-C5 -167°, 0.51
3: C1-S2-C3-C4 -179°; S2-C3-C4-C5 -75°, 0.70
4: C1-S2-C3-C4 79°; S2-C3-C4-C5 178°, 1.27
5: C1-S2-C3-C4 -174°; S2-C3-C4-C5 -179°, 3.70

**CSC[C@@H]1C[C@H]2CCN[C@H]21**

1: C1-S2-C3-C4 54°; S2-C3-C4-C5 162°, 0.00
2: C1-S2-C3-C4 -68°; S2-C3-C4-C5 -68°, 0.82
3: C1-S2-C3-C4 -60°; S2-C3-C4-C5 -170°, 3.16
4: C1-S2-C3-C4 -178°; S2-C3-C4-C5 175°, 3.20
5: C1-S2-C3-C4 179°; S2-C3-C4-C5 -70°, 3.20